Geometry and vibrations of N#Cc1ccc(/C=C/C(=O)OC[SiH3])cc1, C11H11NO2Si (calculated, isolated molecules, Å, at the energy minimum)

26
C11H11NO2Si
C -1.89 -1.35 -0.08
C 0.48 0.52 -0.01
H 3.26 6.00 -1.11
Si 2.11 5.07 -1.18
C -0.63 -1.68 0.42
C 2.62 3.45 -0.37
C -1.43 -3.92 0.89
C 1.70 1.35 0.10
O 2.74 1.00 0.59
C -3.75 -4.54 0.37
O 1.49 2.57 -0.43
H -1.27 -4.92 1.26
C -0.42 -2.98 0.91
H -2.09 -0.35 -0.45
H 3.47 2.99 -0.88
C -2.69 -3.57 0.39
C -2.92 -2.28 -0.10
H -3.89 -2.02 -0.48
H 0.96 5.65 -0.46
H -0.38 0.97 -0.49
H 1.41 -1.09 0.91
H 1.75 4.84 -2.59
H 0.55 -3.24 1.29
C 0.48 -0.73 0.46
N -4.60 -5.32 0.35
H 2.92 3.59 0.67

Vibrational wavenumbers, cm⁻¹: 15, 43, 46, 51, 76, 115, 138, 146, 164, 199, 217, 287, 292, 303, 405, 458, 464, 493, 514, 550, 552, 620, 657, 690, 702, 747, 757, 812, 846, 850, 866, 868, 892, 938, 959, 964, 976, 984, 991, 1014, 1037, 1043, 1129, 1196, 1198, 1227, 1229, 1247, 1299, 1312, 1328, 1348, 1362, 1442, 1481, 1547, 1605, 1657, 1694, 1782, 2261, 2269, 2272, 2280, 3050, 3099, 3165, 3189, 3197, 3208, 3213, 3215
Zero-point energy: 498 kJ/mol
Entropy at 298.15 K (vibrations below 60 cm^-1 counted as 60): 527.0 J/(mol K)
Rotational constants (GHz): 2.068, 0.148, 0.139